## Geometry (computed, gas phase, Å, at the energy minimum)

### CCO/C=C\[SiH3], C4H10OSi

Rotational constants (GHz): 6.472, 1.273, 1.093

16
C4H10OSi
C 0.705 -0.209 2.509
C 0.402 -1.062 1.304
O 0.173 -0.189 0.200
C -0.061 -0.808 -0.982
C -0.462 -0.120 -2.055
Si -0.772 1.705 -2.001
H -0.127 0.461 2.716
H 0.869 -0.840 3.380
H 1.597 0.389 2.336
H -0.488 -1.673 1.469
H 1.238 -1.725 1.070
H 0.114 -1.880 -0.986
H -0.597 -0.690 -2.964
H -1.361 2.125 -3.288
H -1.708 2.053 -0.914
H 0.478 2.464 -1.794

### CCO/C=C\c1cccs1, C8H10OS

Rotational constants (GHz): 2.670, 0.660, 0.533

20
C8H10OS
C -0.336 -2.625 -2.167
C 0.708 -2.365 -1.112
O 0.274 -1.248 -0.340
C 1.067 -0.943 0.713
C 0.953 0.221 1.367
C 0.047 1.306 1.056
C -0.039 2.495 1.744
C -1.004 3.385 1.211
C -1.643 2.860 0.123
S -1.079 1.289 -0.256
H -0.463 -1.746 -2.796
H -0.033 -3.462 -2.794
H -1.292 -2.861 -1.705
H 0.831 -3.230 -0.455
H 1.676 -2.134 -1.563
H 1.783 -1.699 1.014
H 1.602 0.369 2.218
H 0.579 2.711 2.603
H -1.215 4.363 1.613
H -2.418 3.312 -0.472

### CN(C)/C=C/OCBr, C5H10BrNO

Rotational constants (GHz): 3.892, 0.450, 0.415

18
C5H10BrNO
C 0.496 1.873 -1.823
N -0.085 1.307 -0.619
C -1.495 1.018 -0.741
C 0.684 0.309 -0.034
C 0.223 -0.824 0.507
O 1.128 -1.711 1.072
C 0.702 -2.275 2.246
Br -0.732 -3.615 1.976
H 0.448 1.183 -2.675
H -0.037 2.786 -2.084
H 1.539 2.123 -1.640
H -1.688 0.144 -1.378
H -1.997 1.882 -1.172
H -1.918 0.828 0.244
H 1.749 0.501 -0.012
H -0.809 -1.144 0.518
H 0.269 -1.555 2.935
H 1.522 -2.831 2.679

### CN(C)/C=C\OCBr, C5H10BrNO

Rotational constants (GHz): 2.500, 0.654, 0.593

18
C5H10BrNO
C -1.502 0.201 -0.554
N -0.272 0.717 -1.130
C -0.311 2.153 -1.342
C 0.935 0.251 -0.645
C 1.237 -0.821 0.100
O 0.312 -1.746 0.554
C 0.525 -2.160 1.844
Br -0.014 -0.803 3.176
H -2.338 0.622 -1.108
H -1.531 -0.879 -0.639
H -1.605 0.469 0.503
H -1.145 2.396 -1.998
H -0.432 2.709 -0.405
H 0.609 2.478 -1.823
H 1.790 0.829 -0.967
H 2.269 -1.049 0.330
H 1.575 -2.348 2.062
H -0.101 -3.019 2.041

### CN(C)/C=C\OCCO, C6H13NO2

Rotational constants (GHz): 2.438, 1.158, 0.996

22
C6H13NO2
C 2.068 0.656 -1.385
N 0.860 0.692 -0.575
C 0.679 2.004 0.047
C -0.273 0.236 -1.292
C -1.441 -0.053 -0.714
O -1.635 0.149 0.624
C -1.808 -1.054 1.376
C -0.578 -1.939 1.307
O 0.596 -1.255 1.673
H 2.207 -0.342 -1.794
H 2.925 0.892 -0.758
H 2.032 1.378 -2.211
H -0.204 1.988 0.675
H 0.577 2.794 -0.706
H 1.550 2.220 0.665
H -0.170 0.096 -2.362
H -2.284 -0.427 -1.286
H -2.687 -1.601 1.019
H -1.981 -0.720 2.396
H -0.486 -2.365 0.303
H -0.710 -2.764 2.007
H 0.764 -0.584 0.991